# Geometry (calculated, gas phase, Å, at the energy minimum)

22
C8H12O2
H 2.122 0.279 0.025
H 0.249 -2.394 -2.118
C -0.695 -0.950 -0.924
H 1.025 -0.020 3.108
C -0.675 0.415 -0.266
O -0.886 -0.474 2.023
O 1.630 0.531 2.597
H 1.199 -0.834 -1.876
C 0.412 1.391 -0.748
C 0.876 1.086 1.559
C 1.588 1.208 0.224
C -1.922 -1.766 -0.650
C -0.344 0.247 1.220
C 0.307 -1.409 -1.677
H 0.037 2.412 -0.671
H -2.809 -1.256 -1.031
H 0.687 1.224 -1.786
H -1.677 0.841 -0.350
H 2.298 2.031 0.197
H -2.060 -1.896 0.423
H -1.854 -2.744 -1.121
H 0.492 2.079 1.841
SMILES: C=C(C)[C@@H]1CC[C@H](O)C1=O